# Computed geometry and vibrations of COC(=O)[C@@H](OCCO)[C@@]1(P(C)C)SCCC[C@]1(N)P(C)C, C14H29NO4P2S (gas phase, Å, at the energy minimum)

Harmonic vibrations (cm^-1): 37, 53, 64, 69, 84, 91, 102, 115, 134, 138, 150, 165, 167, 185, 190, 205, 214, 218, 224, 230, 237, 248, 253, 257, 278, 292, 296, 306, 311, 314, 328, 333, 350, 362, 376, 380, 396, 404, 462, 486, 492, 512, 537, 615, 670, 687, 694, 702, 716, 722, 728, 786, 818, 834, 838, 842, 853, 874, 877, 885, 893, 898, 914, 929, 936, 959, 967, 973, 993, 998, 1016, 1062, 1066, 1074, 1091, 1104, 1134, 1154, 1162, 1183, 1206, 1218, 1223, 1240, 1246, 1295, 1303, 1306, 1307, 1314, 1320, 1326, 1333, 1346, 1382, 1384, 1390, 1406, 1417, 1442, 1455, 1463, 1466, 1468, 1470, 1474, 1478, 1483, 1489, 1491, 1493, 1496, 1496, 1501, 1505, 1506, 1677, 1792, 2991, 3020, 3021, 3029, 3033, 3033, 3036, 3052, 3060, 3062, 3065, 3087, 3093, 3102, 3106, 3111, 3112, 3114, 3119, 3123, 3139, 3143, 3145, 3148, 3149, 3179, 3473, 3540, 3754
Zero-point energy: 1132.5 kJ/mol
Entropy at 298.15 K (vibrations below 60 cm^-1 counted as 60): 718.3 J/(mol K)
Rotational constants (GHz): 0.275, 0.231, 0.193

51
COC(=O)[C@@H](OCCO)[C@@]1(P(C)C)SCCC[C@]1(N)P(C)C
H -0.40 2.48 -2.27
O 1.98 -0.66 2.03
C 0.80 -1.87 -2.58
P 1.30 -1.30 -0.91
C -0.27 -0.60 1.32
H -0.17 -1.67 1.47
H -2.89 -2.62 3.66
H -0.96 -1.04 3.68
H 3.39 2.34 -1.77
H 0.73 -1.06 -3.30
H 2.96 0.11 3.69
C 2.42 1.86 -1.93
C -0.17 1.17 -0.62
C 1.13 -2.95 -0.10
H -1.92 -2.83 2.21
S -1.83 -1.14 -0.75
H 1.48 -2.92 0.92
C 3.13 -0.04 2.63
C -1.97 1.04 -2.45
H -1.97 1.53 0.23
H 3.95 -0.73 2.47
H -3.21 -0.74 -2.57
H 0.61 4.00 -0.95
C -1.85 -0.85 3.07
O 0.73 1.06 2.77
C -0.23 -0.36 -0.24
H 1.60 -2.53 -2.91
H 2.22 4.14 -0.19
H 1.77 -3.63 -0.66
C -2.17 -0.47 -2.39
P 1.60 1.83 -0.28
H -2.51 -0.17 3.61
H 3.32 0.91 2.14
H -2.18 1.38 -3.47
H 0.14 0.88 -2.75
C -0.54 1.41 -2.09
N -1.07 1.99 0.19
H -0.13 -2.44 -2.57
H -2.68 1.54 -1.80
C 1.25 3.63 -0.15
H 0.78 3.86 0.80
H -3.47 -1.41 1.19
H 1.87 2.43 -2.67
C 0.86 0.07 2.10
O -1.49 -0.16 1.87
H 0.10 -3.32 -0.15
H 2.60 0.85 -2.29
H -1.56 -0.96 -3.15
H -0.75 2.00 1.16
O -3.75 -1.88 1.99
C -2.58 -2.13 2.74